# Calculated bond dissociation enthalpies (isolated molecules, 298.15 K, some bonds left out, ±0.02 eV)

## COC(=O)CC(N)CS

bond  radicals formed           bond dissociation enthalpy (eV)
N-H   COC(=O)CC([NH])CS + [H]   4.413
C-O   C[O] + NC(CS)C[C]=O       4.396
C-H   [CH2]OC(=O)CC(N)CS + [H]  4.318
C-H   COC(=O)[CH]C(N)CS + [H]   4.181
C-H   COC(=O)CC(N)[CH]S + [H]   4.143
C-C   CO[C]=O + [CH2]C(N)CS     4.136
C-H   COC(=O)C[C](N)CS + [H]    3.887
C-O   [CH3] + NC(CS)CC([O])=O   3.864
C-N   COC(=O)C[CH]CS + [NH2]    3.788
S-H   COC(=O)CC(N)C[S] + [H]    3.783
C-C   [CH2]C(=O)OC + N[CH]CS    3.445
C-C   COC(=O)C[CH]N + [CH2]S    3.373
C-S   [CH2]C(N)CC(=O)OC + [SH]  3.308

## O=C(CC1CCC1)NO

bond  radicals formed           bond dissociation enthalpy (eV)
C-H   O=C(CC1[CH]CC1)NO + [H]   4.353
C-H   O=C(CC1C[CH]C1)NO + [H]   4.343
C-H   O=C(C[C]1CCC1)NO + [H]    4.276
C-H   O=C([CH]C1CCC1)NO + [H]   4.032
C-C   [CH2]C(=O)NO + [CH]1CCC1  3.767
N-H   O=C(CC1CCC1)[N]O + [H]    3.676
C-N   O=[C]CC1CCC1 + [NH]O      3.387
O-H   [O]NC(=O)CC1CCC1 + [H]    3.374
N-O   [NH]C(=O)CC1CCC1 + [OH]   3.052

## C=CCCC(CN)CS

bond  radicals formed          bond dissociation enthalpy (eV)
C-H   [CH]=CCCC(CN)CS + [H]    4.814
C-H   C=[C]CCC(CN)CS + [H]     4.677
C-C   [CH]=C + [CH2]CC(CN)CS   4.284
N-H   C=CCCC(C[NH])CS + [H]    4.283
C-H   C=CC[CH]C(CN)CS + [H]    4.259
C-H   C=CCC[C](CN)CS + [H]     4.115
C-H   C=CCCC([CH]S)CN + [H]    4.050
C-H   C=CCCC([CH]N)CS + [H]    3.923
S-H   C=CCCC(CN)C[S] + [H]     3.751
C-C   [CH2]CC=C + NC[CH]CS     3.740
C-N   [CH2]C(CS)CCC=C + [NH2]  3.713
C-H   C=C[CH]CC(CN)CS + [H]    3.663
C-C   C=CCC[CH]CN + [CH2]S     3.565
C-C   C=CCC[CH]CS + [CH2]N     3.436
C-S   [CH2]C(CN)CCC=C + [SH]   3.243
C-C   [CH2]C=C + [CH2]C(CN)CS  3.182

## CNc1cncc(F)c1

bond  radicals formed          bond dissociation enthalpy (eV)
C-F   CNc1c[c]cnc1 + [F]       5.446
C-H   CNc1[c]c(F)cnc1 + [H]    4.994
C-H   CNc1cn[c]c(F)c1 + [H]    4.742
C-H   CNc1[c]ncc(F)c1 + [H]    4.636
C-N   C[NH] + Fc1c[c]cnc1      4.396
C-H   [CH2]Nc1cncc(F)c1 + [H]  3.977
N-H   C[N]c1cncc(F)c1 + [H]    3.872
C-N   [CH3] + [NH]c1cncc(F)c1  3.185